## Conformers of CO[C@@H]1CS[C@@H]2CN[C@@H](B(O)O)CC[C@@H]12 (calculated, gas phase, atoms numbered as in the SMILES, hydrogens last, ±0.4 kJ/mol)

conformer: shape | ΔE (kJ/mol)
1: C1-O2-C3-C4 -71°; N8-C9-B10-O11 169°; C9-B10-O11-H27 178°; C9-B10-O12-H28 1°; hydrogen bond O12-H···N8 2.11 Å | 0.0
2: C1-O2-C3-C4 -71°; N8-C9-B10-O11 -20°; C9-B10-O11-H27 -179°; C9-B10-O12-H28 176°; hydrogen bond N8-H···O11 2.23 Å | 24.8
3: C1-O2-C3-C4 -72°; N8-C9-B10-O11 -109°; C9-B10-O11-H27 177°; C9-B10-O12-H28 -175° | 31.8